Proton affinities, computed (isolated molecules, 298.15 K, ±0.02 eV)

**CC(C)CNC(=O)NCC(F)(F)F**

| ion formed | atom | proton affinity (eV) |
| --- | --- | --- |
| CC(C)CNC(=[OH+])NCC(F)(F)F | O | 9.258 |

**NS(=O)(=O)c1cncc(B(O)O)c1**

| ion formed | atom | proton affinity (eV) |
| --- | --- | --- |
| NS(=O)(=O)c1c[nH+]cc(B(O)O)c1 | N | 9.631 |
| NS(=O)(=[OH+])c1cncc(B(O)O)c1 | O | 8.338 |
| NS(=O)(=O)c1cncc(B(O)[OH2+])c1 | O | 7.624 |

**SCc1cnsc1**

| ion formed | atom | proton affinity (eV) |
| --- | --- | --- |
| SCc1c[nH+]sc1 | N | 9.181 |
| [SH2+]Cc1cnsc1 | S | 8.093 |

**CC(=O)CNC(=O)C(N)OC(C)=O**

| ion formed | atom | proton affinity (eV) |
| --- | --- | --- |
| CC(=O)CNC(=[OH+])C(N)OC(C)=O | O | 9.662 |
| CC(=O)CNC(=O)C([NH3+])OC(C)=O | N | 9.573 |

**CC(C)CNS(=O)(=O)CCO**

| ion formed | atom | proton affinity (eV) |
| --- | --- | --- |
| CC(C)CNS(=O)(=[OH+])CCO | O | 8.869 |

**C=CCNS(=O)(=O)CSC**

| ion formed | atom | proton affinity (eV) |
| --- | --- | --- |
| C=CCNS(=O)(=[OH+])CSC | O | 8.580 |
| C=CCNS(=O)(=O)C[SH+]C | S | 8.498 |

**CN(C)CN(C)C(=O)CC(N)=O**

| ion formed | atom | proton affinity (eV) |
| --- | --- | --- |
| CN(C[NH+](C)C)C(=O)CC(N)=O | N | 10.303 |
| CN(C)CN(C)C(=[OH+])CC(N)=O | O | 9.926 |

**O=C(O)NB(O)O**

| ion formed | atom | proton affinity (eV) |
| --- | --- | --- |
| OB(O)NC(O)=[OH+] | O | 8.686 |
| O=C([OH2+])NB(O)O | O | 7.536 |
| O=C(O)NB(O)[OH2+] | O | 7.507 |